## Calculated geometry (isolated molecules, Å, at the energy minimum)

51
C18H28N4O
H 1.43 0.60 4.65
H -4.38 -1.36 -0.90
C 2.27 3.20 0.50
H -0.17 0.30 3.98
H 1.23 2.89 3.70
H 2.39 -1.70 0.71
N 3.69 3.49 0.72
C -0.61 -0.05 1.12
C 0.94 2.05 3.07
C 0.66 -0.75 1.55
H 3.02 1.42 -0.99
C 2.64 0.88 -0.13
H 0.04 2.30 2.51
H 3.51 0.46 0.40
H -1.18 0.30 1.99
N 1.75 -0.16 -0.62
N -1.26 -1.72 -3.87
C -3.34 -1.65 -0.70
H -0.45 0.04 -1.88
H 2.05 3.43 -0.54
H 0.89 -1.99 -0.19
H 2.14 -0.56 -1.46
H 0.35 -1.66 2.08
H 2.37 -0.63 2.80
H -3.19 -0.06 0.74
H -1.05 -3.23 -5.24
H -3.38 0.84 -1.58
H 3.89 3.63 1.70
C -1.47 0.07 -2.26
H -1.47 0.73 -3.12
C -2.70 -2.13 -1.98
C -2.36 -3.84 -3.64
C -1.53 -2.95 -4.31
C -1.84 -1.32 -2.72
H -3.60 -4.08 -1.91
H -3.37 -2.47 0.02
H 3.94 4.35 0.25
C 0.83 0.66 3.75
C -2.40 0.59 -1.17
H -1.99 1.51 -0.74
H -2.54 -4.82 -4.04
C 1.54 0.02 2.53
C 1.47 -1.23 0.34
C -2.61 -0.48 -0.10
H 1.61 3.80 1.13
H -0.36 0.81 0.49
N 1.93 1.81 0.73
C 2.00 1.45 2.13
H 3.01 1.61 2.54
O -1.39 -0.99 0.40
C -2.95 -3.42 -2.46

Structure: NCN1CNC[C@H](CO[C@H]2CCc3ncccc3C2)[C@@H]2CC[C@@H]21

35
C11H17FN4O2
C 0.87 0.26 -1.28
N 0.94 -0.75 -0.35
C -1.59 -0.55 2.29
N -1.08 -0.54 0.95
H -2.83 -1.25 0.19
H 0.83 -1.68 -0.72
C 0.39 -0.59 0.97
H -1.84 -3.36 -0.58
C 0.73 2.50 -1.79
H -1.24 0.35 2.81
H -1.62 -3.19 1.03
H 1.11 0.70 -4.63
H 0.48 -2.52 3.83
H 0.70 3.02 0.45
H 1.20 4.58 -1.72
H -2.68 -0.56 2.27
H 2.00 -1.53 2.03
C 1.00 -0.04 -2.64
C 0.52 3.89 -1.23
C 0.93 -1.68 1.88
O 0.75 3.94 0.16
N -1.36 -2.82 0.12
C -1.76 -1.41 0.03
O -1.20 -1.69 3.05
H 0.48 -0.75 3.78
C 0.86 2.27 -3.15
C 0.21 -1.66 3.22
H -0.50 4.20 -1.46
H 0.78 -2.65 1.41
H 0.87 3.09 -3.85
N 0.73 1.52 -0.88
H 0.72 0.39 1.35
F 1.13 -1.33 -2.99
H -1.54 -1.09 -0.99
C 1.00 0.95 -3.58

Structure: NCN1COCC[C@H]1Nc1nc(CO)ccc1F